**Conformers, calculated (gas phase, atoms numbered as in the SMILES, hydrogens last, ±0.1 kcal/mol)**

O=C(Nc1cnn[nH]1)N[C@@H]1COc2ccnnc2C1

conformer  shape                                                                                                     ΔE (kcal/mol)
1          O1-C2-N3-C4 -2°; C2-N3-C4-C5 -179°; O1-C2-N9-C10 -8°; C2-N9-C10-C11 -70°; hydrogen bond N8-H···O1 2.09 Å  0.00
2          O1-C2-N3-C4 4°; C2-N3-C4-C5 176°; O1-C2-N9-C10 9°; C2-N9-C10-C11 -165°; hydrogen bond N8-H···O1 2.09 Å    0.38
3          O1-C2-N3-C4 3°; C2-N3-C4-C5 178°; O1-C2-N9-C10 9°; C2-N9-C10-C11 -81°; hydrogen bond N8-H···O1 2.09 Å     1.12
4          O1-C2-N3-C4 -1°; C2-N3-C4-C5 -178°; O1-C2-N9-C10 -3°; C2-N9-C10-C11 -74°; hydrogen bond N8-H···O1 2.09 Å  1.20
5          O1-C2-N3-C4 -4°; C2-N3-C4-C5 -176°; O1-C2-N9-C10 -11°; C2-N9-C10-C11 64°; hydrogen bond N8-H···O1 2.10 Å  2.67

O=C(Nc1cnn[nH]1)NS(=O)(=O)c1cnc(Cl)c2snnc12

conformer  shape                                                                                                                                                            ΔE (kcal/mol)
1          O1-C2-N3-C4 -2°; C2-N3-C4-C5 -178°; O1-C2-N9-S10 150°; C2-N9-S10-O11 46°; N9-S10-C13-C14 129°; hydrogen bond N3-H···O11 1.96 Å; hydrogen bond N8-H···O1 2.13 Å   0.00
2          O1-C2-N3-C4 10°; C2-N3-C4-C5 171°; O1-C2-N9-S10 -162°; C2-N9-S10-O11 -27°; N9-S10-C13-C14 116°; hydrogen bond N3-H···O11 1.94 Å; hydrogen bond N8-H···O1 2.12 Å  0.79
3          O1-C2-N3-C4 10°; C2-N3-C4-C5 -25°; O1-C2-N9-S10 -160°; C2-N9-S10-O11 -45°; N9-S10-C13-C14 96°; hydrogen bond N3-H···O11 2.01 Å                                   3.40
4          O1-C2-N3-C4 -1°; C2-N3-C4-C5 1°; O1-C2-N9-S10 149°; C2-N9-S10-O11 47°; N9-S10-C13-C14 129°; hydrogen bond N3-H···O11 1.95 Å                                      4.13
5          O1-C2-N3-C4 -2°; C2-N3-C4-C5 -177°; O1-C2-N9-S10 159°; C2-N9-S10-O11 171°; N9-S10-C13-C14 -2°; hydrogen bond N3-H···O12 1.94 Å; hydrogen bond N8-H···O1 2.13 Å   4.20

O=C(Nc1cnn[nH]1)c1cnc2ccccc2c1

conformer  shape                                                                                 ΔE (kcal/mol)
1          O1-C2-N3-C4 0°; C2-N3-C4-C5 -180°; O1-C2-C9-C10 180°; hydrogen bond N8-H···O1 2.08 Å  0.00
2          O1-C2-N3-C4 1°; C2-N3-C4-C5 -178°; O1-C2-C9-C10 26°; hydrogen bond N8-H···O1 2.09 Å   0.42
3          O1-C2-N3-C4 -1°; C2-N3-C4-C5 1°; O1-C2-C9-C10 -162°                                   5.06
4          O1-C2-N3-C4 0°; C2-N3-C4-C5 -6°; O1-C2-C9-C10 -26°                                    5.71
5          O1-C2-N3-C4 166°; C2-N3-C4-C5 131°; O1-C2-C9-C10 -30°                                 6.41

O=C(Nc1cnn[nH]1)c1cnc[nH]1

conformer  shape                                                                                  ΔE (kcal/mol)
1          O1-C2-N3-C4 0°; C2-N3-C4-C5 -180°; O1-C2-C9-C10 -179°; hydrogen bond N8-H···O1 2.10 Å  0.00
2          O1-C2-N3-C4 0°; C2-N3-C4-C5 0°; O1-C2-C9-C10 -180°                                     4.95
3          O1-C2-N3-C4 -1°; C2-N3-C4-C5 -178°; O1-C2-C9-C10 24°; hydrogen bond N8-H···O1 2.09 Å   5.86

19
O=C(Nc1cnn[nH]1)c1cnc[nH]1 conformer 1, 0.00 kcal/mol
O -0.346 0.923 1.385
C -0.305 0.315 0.322
N 0.791 -0.383 -0.088
C 1.966 -0.491 0.642
C 3.143 -1.144 0.372
N 3.983 -0.939 1.423
N 3.391 -0.203 2.314
N 2.159 0.076 1.847
C -1.447 0.299 -0.588
C -1.733 -0.270 -1.808
N -2.998 0.061 -2.205
C -3.473 0.821 -1.238
N -2.578 0.993 -0.243
H 0.759 -0.858 -0.972
H 3.427 -1.729 -0.483
H 1.494 0.638 2.354
H -1.107 -0.895 -2.422
H -4.453 1.263 -1.219
H -2.672 1.521 0.608

19
O=C(Nc1cnn[nH]1)c1cnc[nH]1 conformer 2, 4.95 kcal/mol
O -1.730 -0.195 0.124
C -0.565 0.155 0.124
N 0.458 -0.652 -0.304
C 0.260 -1.940 -0.774
C -0.849 -2.733 -0.943
N -0.431 -3.929 -1.449
N 0.854 -3.922 -1.601
N 1.290 -2.708 -1.192
C -0.158 1.483 0.586
C 1.026 2.172 0.713
N 0.801 3.422 1.218
C -0.504 3.490 1.394
N -1.124 2.348 1.029
H 1.392 -0.287 -0.272
H -1.876 -2.514 -0.735
H 2.272 -2.502 -1.225
H 2.024 1.846 0.473
H -1.036 4.342 1.780
H -2.104 2.123 1.054

19
O=C(Nc1cnn[nH]1)c1cnc[nH]1 conformer 3, 5.86 kcal/mol
O 0.202 0.510 -1.820
C 0.340 0.136 -0.668
N -0.707 0.092 0.222
C -2.006 0.475 -0.094
C -3.144 0.524 0.672
N -4.161 0.961 -0.118
N -3.712 1.179 -1.318
N -2.398 0.886 -1.313
C 1.632 -0.301 -0.135
C 2.896 0.016 -0.560
N 3.837 -0.568 0.245
C 3.155 -1.241 1.142
N 1.814 -1.100 0.978
H -0.500 0.011 1.202
H -3.289 0.278 1.708
H -1.810 0.988 -2.125
H 3.160 0.645 -1.391
H 3.576 -1.848 1.925
H 1.113 -1.643 1.448

O=C(Nc1cnnc(C(=O)[C@@H]2CC[C@@H](O)C2)c1F)c1ncn[nH]1

conformer  shape                                                                                           ΔE (kcal/mol)
1          O1-C2-N3-C4 1°; C2-N3-C4-C5 -1°; N7-C8-C9-O10 158°; C8-C9-C11-C12 -70°; C13-C14-O15-H32 172°    0.00
2          O1-C2-N3-C4 0°; C2-N3-C4-C5 -1°; N7-C8-C9-O10 -171°; C8-C9-C11-C12 -173°; C13-C14-O15-H32 -60°  0.23
3          O1-C2-N3-C4 0°; C2-N3-C4-C5 -1°; N7-C8-C9-O10 -154°; C8-C9-C11-C12 43°; C13-C14-O15-H32 174°    1.05
4          O1-C2-N3-C4 0°; C2-N3-C4-C5 0°; N7-C8-C9-O10 -172°; C8-C9-C11-C12 -78°; C13-C14-O15-H32 55°     1.21
5          O1-C2-N3-C4 0°; C2-N3-C4-C5 -1°; N7-C8-C9-O10 179°; C8-C9-C11-C12 -164°; C13-C14-O15-H32 -176°  1.54

O=C(Nc1cnnc(C(=O)[C@@H]2CC[C@H](O)C2)c1F)c1ncn[nH]1

conformer  shape                                                                                                                           ΔE (kcal/mol)
1          O1-C2-N3-C4 0°; C2-N3-C4-C5 1°; N7-C8-C9-O10 159°; C8-C9-C11-C12 -78°; C13-C14-O15-H32 -111°; hydrogen bond O15-H···O10 2.05 Å  0.00
2          O1-C2-N3-C4 -1°; C2-N3-C4-C5 -1°; N7-C8-C9-O10 -158°; C8-C9-C11-C12 180°; C13-C14-O15-H32 59°                                   1.85
3          O1-C2-N3-C4 -1°; C2-N3-C4-C5 1°; N7-C8-C9-O10 -158°; C8-C9-C11-C12 -178°; C13-C14-O15-H32 66°                                   2.35
4          O1-C2-N3-C4 0°; C2-N3-C4-C5 0°; N7-C8-C9-O10 180°; C8-C9-C11-C12 -79°; C13-C14-O15-H32 -63°                                     2.48
5          O1-C2-N3-C4 0°; C2-N3-C4-C5 1°; N7-C8-C9-O10 162°; C8-C9-C11-C12 -68°; C13-C14-O15-H32 69°                                      2.84